**Bonds broken and formed (calculated, isolated molecules, 298.15 K, bond dissociation enthalpies in kJ/mol, ±2 kJ/mol)**

NCc1ccc2c(CN)c[nH]c2c1 + CCl → CCc1ccc2c(CN)c[nH]c2c1 + NCl; broken C-N in NCc1ccc2c(CN)c[nH]c2c1 303.5, C-Cl in CCl 349.7; formed C-C in CCc1ccc2c(CN)c[nH]c2c1 320.5, N-Cl in NCl 256.4; ΔH 653.2 - 576.9 = 76.3 kJ/mol

NCc1ccc2c(F)c[nH]c2c1 + Cl → NCc1cc(Cl)c2c(F)c[nH]c2c1 + [H][H]; broken C-H in NCc1ccc2c(F)c[nH]c2c1 476.3, Cl-H in Cl 431.1; formed C-Cl in NCc1cc(Cl)c2c(F)c[nH]c2c1 406.0, H-H in [H][H] 435.4; ΔH 907.4 - 841.4 = 66.0 kJ/mol